## Isomers (computed, isolated molecules, 298.15 K)

### C7H10ClNS (±0.02 eV)

isomer	enthalpy above the lowest of these (eV)
NCC[C@@H](Cl)c1cccs1	0.098
CC[C@@H]1CS[C@@H](Cl)[C@@H]1C#N	0.000

### C11H11NO2S (±0.03 eV)

isomer	enthalpy above the lowest of these (eV)
CS(=O)(=O)C/C=C/c1cccc(C#N)c1	1.300
C=Cc1ccc2c(n1)[C@@H](C(=O)OC)CS2	0.641
N#Cc1ccc(CC(=O)SCCO)cc1	0.604
COC(=O)c1c[nH]c2cc(SC)ccc12	0.000

### C9H10O2S (±0.01 eV)

isomer	enthalpy above the lowest of these (eV)
C=C[C@@H](S)O/C=C/c1ccco1	0.028
C=C[C@@H](S)O/C=C\c1ccco1	0.000

### C4H7NOS (±0.007 eV)

isomer	enthalpy above the lowest of these (eV)
O=CC/C=N\CS	0.132
O=CC/C=N/CS	0.000

### C2H4N4O2S (±0.018 eV)

isomer	enthalpy above the lowest of these (eV)
NS(=O)(=O)c1cn[nH]n1	0.360
NS(=O)(=O)c1nnc[nH]1	0.000

### C7H9NO2 (±0.009 eV)

isomer	enthalpy above the lowest of these (eV)
CC(=O)C/N=C\C=C/C=O	0.297
CC(=O)C/N=C\C=C\C=O	0.173
CC(=O)C/N=C/C=C\C=O	0.128
CC(=O)C/N=C/C=C/C=O	0.000

### C17H28OS (±0.013 eV)

isomer	enthalpy above the lowest of these (eV)
C1CC[C@@H]2[C@H](C1)C[C@@H]1CCCS[C@@H]1[C@@H]2COC1CC1	0.305
C1CC[C@@H]2[C@@H](C1)C[C@@H]1CCCS[C@H]1[C@H]2COC1CC1	0.143
C1CC[C@@H]2[C@@H](C1)C[C@@H]1CCCS[C@@H]1[C@H]2COC1CC1	0.050
C1CC[C@@H]2[C@@H](C1)C[C@H]1CCCS[C@H]1[C@@H]2COC1CC1	0.000

### C13H19ClN4O4S (±0.014 eV)

isomer	enthalpy above the lowest of these (eV)
CCOc1nc(/C(Cl)=C\[C@@H]2CSN[C@@]2([N+](=O)[O-])C(C)(C)C)no1	0.127
CCOc1nc(/C(Cl)=C\[C@@H]2CSN[C@]2([N+](=O)[O-])C(C)(C)C)no1	0.110
CCOc1nc(/C(Cl)=C/[C@@H]2CSN[C@@]2([N+](=O)[O-])C(C)(C)C)no1	0.015
CCOc1nc(/C(Cl)=C/[C@@H]2CSN[C@]2([N+](=O)[O-])C(C)(C)C)no1	0.000